**Computed proton affinities of Cc1ccc(CC(=O)OC(=O)CC(C)C)cc1 (gas phase, 298.15 K, machine-learned potential, ±0.6 kcal/mol)**

| ion formed | atom | proton affinity (kcal/mol) |
| --- | --- | --- |
| Cc1ccc(CC(=O)OC(=[OH+])CC(C)C)cc1 | O | 206.4 |
| Cc1ccc(CC(=[OH+])OC(=O)CC(C)C)cc1 | O | 205.6 |